## Bond lengths and angles, calculated (gas phase, atoms numbered as in the SMILES, hydrogens last)

### COc1ccc([C@@H](O)/C=C\N)cc1

| bond | length (Å) |
| --- | --- |
| C1-O2 | 1.414 |
| O2-C3 | 1.359 |
| C3:C4 | 1.389 |
| C4:C5 | 1.398 |
| C5:C6 | 1.386 |
| C6-C7 | 1.510 |
| C7-O8 | 1.437 |
| C7-C9 | 1.500 |
| C9=C10 | 1.340 |
| C10-N11 | 1.390 |
| C6:C12 | 1.402 |
| C12:C13 | 1.380 |
| C13:C3 | 1.400 |

| angle | value (degrees) |
| --- | --- |
| C1-O2-C3 | 116.8 |
| O2-C3-C4 | 124.5 |
| O2-C3-C13 | 115.6 |
| C4-C3-C13 | 119.9 |
| C3-C4-C5 | 119.1 |
| C4-C5-C6 | 121.5 |
| C5-C6-C7 | 120.9 |
| C5-C6-C12 | 118.5 |
| C7-C6-C12 | 120.5 |
| C6-C7-O8 | 110.4 |
| C6-C7-C9 | 112.8 |
| O8-C7-C9 | 109.1 |
| C7-C9-C10 | 127.3 |
| C9-C10-N11 | 127.5 |

### COc1ccc([C@@H](O)/C=C/[N+](=O)[O-])cc1

| bond | length (Å) |
| --- | --- |
| C1-O2 | 1.415 |
| O2-C3 | 1.355 |
| C3:C4 | 1.390 |
| C4:C5 | 1.396 |
| C5:C6 | 1.386 |
| C6-C7 | 1.510 |
| C7-O8 | 1.420 |
| C7-C9 | 1.494 |
| C9=C10 | 1.326 |
| C10-N11 | 1.456 |
| N11=O12 | 1.222 |
| N11-O13 | 1.225 |
| C6:C14 | 1.400 |
| C14:C15 | 1.380 |
| C15:C3 | 1.400 |

| angle | value (degrees) |
| --- | --- |
| C1-O2-C3 | 117.1 |
| O2-C3-C4 | 124.5 |
| O2-C3-C15 | 115.6 |
| C4-C3-C15 | 119.9 |
| C3-C4-C5 | 119.2 |
| C4-C5-C6 | 121.3 |
| C5-C6-C7 | 120.9 |
| C5-C6-C14 | 118.8 |
| C7-C6-C14 | 120.3 |
| C6-C7-O8 | 112.1 |
| C6-C7-C9 | 111.0 |
| O8-C7-C9 | 108.1 |
| C7-C9-C10 | 123.1 |
| C9-C10-N11 | 120.2 |

### COc1ccc(/C=C\[C@@H](C)O)cc1

| bond | length (Å) |
| --- | --- |
| C1-O2 | 1.414 |
| O2-C3 | 1.358 |
| C3:C4 | 1.397 |
| C4:C5 | 1.381 |
| C5:C6 | 1.403 |
| C6-C7 | 1.471 |
| C7=C8 | 1.340 |
| C8-C9 | 1.498 |
| C9-C10 | 1.515 |
| C9-O11 | 1.430 |
| C6:C12 | 1.393 |
| C12:C13 | 1.395 |
| C13:C3 | 1.391 |

| angle | value (degrees) |
| --- | --- |
| C1-O2-C3 | 116.9 |
| O2-C3-C4 | 115.8 |
| O2-C3-C13 | 124.6 |
| C4-C3-C13 | 119.6 |
| C3-C4-C5 | 120.0 |
| C4-C5-C6 | 121.5 |
| C5-C6-C7 | 119.1 |
| C5-C6-C12 | 117.6 |
| C7-C6-C12 | 123.3 |
| C6-C7-C8 | 127.7 |
| C7-C8-C9 | 127.6 |
| C8-C9-C10 | 112.4 |
| C8-C9-O11 | 109.4 |
| C10-C9-O11 | 105.9 |